# Calculated electron affinities of radicals (gas phase, 298.15 K, from a machine-learned potential, ±2 kJ/mol)

radical: anion, electron affinity (kJ/mol)
- CP(C)COCC[NH]: CP(C)COCC[NH-], 105.8
- CC(=O)NC1CCC[N]1: CC(=O)NC1CCC[N-]1, 125.2
- [CH2]C(=O)NC1CCCN1: [CH2-]C(=O)NC1CCCN1, 148.1
- [CH2]C(=O)NCC(=N)OC: [CH2-]C(=O)NCC(=N)OC, 179.2
- O=C1[CH]CCN1Cl: O=C1[CH-]CCN1Cl, 189.0
- O=S(=O)([CH]F)NCBr: O=S(=O)([CH-]F)NCBr, 231.9
- CC(=O)[N]C1CCCN1: CC(=O)[N-]C1CCCN1, 269.4
- COC(=N)C[N]C(C)=O: COC(=N)C[N-]C(C)=O, 296.1
- O=[N+]([O-])C1=C[N]C=N1: O=[N+]([O-])c1c[n-]cn1, 367.1